Geometry and vibrations, calculated (isolated molecules, Å, at the energy minimum)

COC(=O)CNC(=O)[C@@H](N)C(=O)OC, C7H12N2O5

Harmonic vibrations (cm^-1): 16, 46, 49, 51, 79, 100, 142, 147, 156, 172, 206, 224, 229, 265, 275, 337, 340, 377, 465, 529, 564, 591, 650, 680, 703, 748, 847, 892, 901, 958, 997, 1025, 1028, 1043, 1130, 1171, 1184, 1186, 1208, 1219, 1224, 1228, 1243, 1250, 1266, 1340, 1406, 1423, 1480, 1484, 1497, 1498, 1498, 1507, 1509, 1555, 1670, 1741, 1793, 1802, 3055, 3069, 3070, 3088, 3096, 3153, 3154, 3186, 3187, 3496, 3583, 3591
Zero-point energy: 545 kJ/mol
Entropy at 298.15 K (vibrations below 60 cm^-1 counted as 60): 533.3 J/(mol K)
Rotational constants (GHz): 2.057, 0.254, 0.238

26
C7H12N2O5
O -0.17 -1.32 -1.26
H 4.16 3.74 -0.20
H -1.74 0.21 1.95
H 2.11 0.30 -1.42
N 0.65 0.31 0.08
H -3.51 -3.15 -1.25
H 2.72 4.71 -0.57
C 3.42 3.99 -0.97
H 0.64 0.72 1.01
O -2.10 -3.16 0.26
C -0.09 -0.78 -0.16
C 2.05 2.19 -0.44
N -0.92 -0.36 2.13
C -3.31 -3.67 -0.32
O -3.14 -1.19 0.54
H 0.70 1.25 -1.79
C 1.37 0.96 -0.98
H -0.20 -2.19 1.42
O 1.99 2.56 0.70
C -2.15 -1.88 0.59
C -0.80 -1.35 1.07
O 2.74 2.81 -1.40
H -3.12 -4.72 -0.50
H -4.14 -3.54 0.36
H -1.06 -0.82 3.02
H 3.91 4.38 -1.85

COC(=O)CNC(=O)[C@@H](N)C(C)=O, C7H12N2O4

Harmonic vibrations (cm^-1): 29, 39, 58, 72, 88, 145, 162, 174, 191, 208, 255, 280, 311, 341, 361, 393, 442, 499, 514, 567, 622, 636, 665, 727, 754, 817, 878, 910, 919, 998, 1028, 1035, 1058, 1129, 1158, 1184, 1186, 1216, 1222, 1254, 1273, 1302, 1322, 1363, 1406, 1408, 1455, 1469, 1481, 1481, 1498, 1509, 1558, 1635, 1749, 1773, 1808, 3016, 3051, 3068, 3083, 3130, 3137, 3152, 3171, 3184, 3498, 3598, 3610
Zero-point energy: 531 kJ/mol
Entropy at 298.15 K (vibrations below 60 cm^-1 counted as 60): 501.6 J/(mol K)
Rotational constants (GHz): 1.413, 0.457, 0.409

25
C7H12N2O4
C 1.06 0.88 0.16
H -1.64 -3.84 -0.93
H 0.46 0.99 -1.75
H -1.18 0.20 1.75
H -0.75 -3.95 0.60
H -0.33 -5.04 -0.75
O -0.94 -1.45 -0.23
O 1.55 0.25 1.09
C 1.17 -0.99 -1.34
H -1.97 1.47 2.72
C 0.48 2.28 0.36
C -1.08 1.21 2.17
H -0.50 3.57 -0.84
O 0.32 -3.15 -0.99
H 1.25 -1.18 -2.41
C -0.90 2.17 1.03
H -0.20 1.19 2.81
C -0.67 -4.05 -0.48
N 0.34 3.00 -0.89
H 1.12 2.76 1.10
H 1.13 3.60 -1.06
O -1.80 2.88 0.64
H 2.10 -1.31 -0.87
C 0.05 -1.86 -0.78
N 0.94 0.40 -1.09